Electron affinities of radicals (computed, gas phase, 298.15 K, ±0.5 kcal/mol)

radical: anion | electron affinity (kcal/mol)
- [C]#CCOC(=O)NCCc1ccccc1: [C-]#CCOC(=O)NCCc1ccccc1 | 80.6
- C#CCOC(=O)[N]CCc1ccccc1: C#CCOC(=O)[N-]CCc1ccccc1 | 68.6
- [C]#CCOC(=O)NCCl: [C-]#CCOC(=O)NCCl | 86.4
- C#CCOC(=O)[N]CCl: C#CCOC(=O)[N-]CCl | 80.2